Reaction enthalpies from bond strengths (calculated, isolated molecules, 298.15 K, bond dissociation enthalpies in kJ/mol, from a machine-learned potential, ±2 kJ/mol)

COCCc1nnon1 + Cl (hydrogen chloride) → ClCc1nnon1 + COC (dimethyl ether); broken C-C in COCCc1nnon1 328.3, Cl-H in Cl (hydrogen chloride) 431.1; formed C-Cl in ClCc1nnon1 297.7, C-H in COC (dimethyl ether) 402.0; ΔH 759.4 - 699.7 = 59.7 kJ/mol